Bond dissociation enthalpies (calculated, isolated molecules, 298.15 K, ±0.02 eV)

COC1(C=Cc2noc(C)n2)CCC1:

bond	radicals formed	bond dissociation enthalpy (eV)
C-C	[CH]=CC1(OC)CCC1 + Cc1n[c]no1	5.440
C-C	COC1(C=Cc2n[c]on2)CCC1 + [CH3] (methyl radical)	4.964
C-H	COC1([C]=Cc2noc(C)n2)CCC1 + [H] (hydrogen atom)	4.796
C-H	COC1(C=[C]c2noc(C)n2)CCC1 + [H] (hydrogen atom)	4.792
C-H	COC1(C=Cc2noc(C)n2)[CH]CC1 + [H] (hydrogen atom)	4.397
C-H	COC1(C=Cc2noc(C)n2)C[CH]C1 + [H] (hydrogen atom)	4.377
C-C	CO[C]1CCC1 + [CH]=Cc1noc(C)n1	4.374
C-H	[CH2]OC1(C=Cc2noc(C)n2)CCC1 + [H] (hydrogen atom)	4.181
C-H	[CH2]c1nc(C=CC2(OC)CCC2)no1 + [H] (hydrogen atom)	4.060
C-O	[CH3] (methyl radical) + Cc1nc(C=CC2([O])CCC2)no1	3.560
C-O	C[O] (methoxy radical) + Cc1nc(C=C[C]2CCC2)no1	3.058

COC1(C=O)CC1:

bond	radicals formed	bond dissociation enthalpy (eV)
C-H	COC1(C=O)[CH]C1 + [H] (hydrogen atom)	4.771
C-H	[CH2]OC1(C=O)CC1 + [H] (hydrogen atom)	4.180
C-O	C[O] (methoxy radical) + O=C[C]1CC1	3.919
C-C	CO[C]1CC1 + [CH]=O (formyl radical)	3.886
C-H	COC1([C]=O)CC1 + [H] (hydrogen atom)	3.879
C-O	[CH3] (methyl radical) + [O]C1(C=O)CC1	3.062